Computed positions (bohr), relaxed molecules. Atoms in the order of the SMILES, hydrogens last

Positions:
C1 4.147 3.030 -0.870
O2 2.898 2.053 -3.027
C3 3.218 -0.534 -3.229
C4 1.229 -1.941 -4.605
C5 1.462 -2.290 -1.769
C6 -0.453 -1.299 0.007
C7 -2.019 0.756 -0.551
C8 -3.758 1.630 1.203
C9 -3.975 0.453 3.554
C10 -5.775 1.360 5.365
N11 -7.225 2.094 6.830
C12 -2.434 -1.604 4.134
C13 -0.696 -2.456 2.372
H14 6.171 2.628 -0.953
H15 3.858 5.062 -0.880
H16 3.367 2.226 0.863
H17 5.170 -1.142 -3.406
H18 1.774 -3.498 -5.804
H19 -0.356 -0.838 -5.261
H20 2.323 -4.042 -1.164
H21 -1.863 1.701 -2.350
H22 -4.955 3.223 0.761
H23 -2.605 -2.521 5.950
H24 0.497 -4.053 2.828

Bonds of each atom but hydrogen, with their lengths:
C1: O2 2.677, H14 2.065, H15 2.052, H16 2.064
O2: C1 2.677, C3 2.615
C3: O2 2.615, C4 2.798, C5 2.881, H17 2.052
C4: C3 2.798, C5 2.867, H18 2.039, H19 2.039
C5: C3 2.881, C4 2.867, C6 2.793, H20 2.044
C6: C5 2.793, C7 2.643, C13 2.644
C7: C6 2.643, C8 2.620, H21 2.038
C8: C7 2.620, C9 2.638, H22 2.041
C9: C8 2.638, C10 2.710, C12 2.635
C10: C9 2.710, N11 2.188
N11: C10 2.188
C12: C9 2.635, C13 2.617, H23 2.042
C13: C6 2.644, C12 2.617, H24 2.045

Triple bond: C10#N11
Aromatic bonds: C6:C7, C6:C13, C7:C8, C8:C9, C9:C12, C12:C13

SMILES: CO[C@@H]1C[C@@H]1c1ccc(C#N)cc1

---

Positions:
C1 -2.324 -0.399 -9.430
O2 -4.037 -1.612 -7.778
C3 -4.000 -0.872 -5.316
C4 -5.718 -2.090 -3.730
C5 -5.827 -1.458 -1.195
C6 -4.247 0.398 -0.182
C7 -4.359 1.047 2.572
S8 -2.042 -0.657 4.451
C9 0.498 1.512 4.343
O10 0.388 3.541 3.296
C11 2.852 0.578 5.655
C12 5.093 0.476 3.826
C13 4.614 -1.417 1.709
C14 7.501 -0.171 5.262
C15 -2.543 1.599 -1.784
C16 -2.406 0.977 -4.339
H17 -0.372 -0.764 -8.878
H18 -2.672 -1.198 -11.286
H19 -2.653 1.635 -9.487
H20 -6.943 -3.517 -4.522
H21 -7.169 -2.415 0.019
H22 -6.188 0.563 3.376
H23 -3.983 3.043 2.899
H24 2.522 -1.282 6.488
H25 3.252 1.905 7.183
H26 5.289 2.358 3.004
H27 4.354 -3.311 2.482
H28 6.213 -1.474 0.414
H29 2.929 -0.943 0.621
H30 7.874 1.197 6.756
H31 9.121 -0.193 3.994
H32 7.353 -2.038 6.127
H33 -1.304 3.038 -1.027
H34 -1.066 1.951 -5.530

Bonds of each atom but hydrogen, with their lengths:
C1: O2 2.671, H17 2.061, H18 2.050, H19 2.061
O2: C1 2.671, C3 2.571
C3: O2 2.571, C4 2.636, C16 2.629
C4: C3 2.636, C5 2.615, H20 2.041
C5: C4 2.615, C6 2.640, H21 2.047
C6: C5 2.640, C7 2.832, C15 2.629
C7: C6 2.832, S8 3.436, H22 2.056, H23 2.057
S8: C7 3.436, C9 3.342
C9: S8 3.342, O10 2.286, C11 2.852
O10: C9 2.286
C11: C9 2.852, C12 2.894, H24 2.065, H25 2.063
C12: C11 2.894, C13 2.880, C14 2.877, H26 2.063
C13: C12 2.880, H27 2.062, H28 2.058, H29 2.061
C14: C12 2.877, H30 2.060, H31 2.057, H32 2.063
C15: C6 2.629, C16 2.633, H33 2.044
C16: C3 2.629, C15 2.633, H34 2.040

Double bond: C9=O10
Aromatic bonds: C3:C4, C3:C16, C4:C5, C5:C6, C6:C15, C15:C16

SMILES: COc1ccc(CSC(=O)CC(C)C)cc1